One bond to hydrogen stretched or pressed, calculated positions (Å) and forces (eV/Å, ±0.009). Atoms in the order of the SMILES, hydrogens last

molecule,bond,relaxed length (Å),length (Å),"force on H, away from its neighbour (eV/Å)",energy above the relaxed shape (eV)
C=C[C@@H](N/C=C/CC)c1cccs1,C7–H21,1.093,1.202,-2.519,0.152

C=C[C@@H](N/C=C/CC)c1cccs1:

atom x y z Fx Fy Fz
C1 -3.575 -0.955 -1.153 -0.016 -0.013 -0.009
C2 -3.002 0.196 -0.809 -0.014 0.039 0.001
C3 -1.533 0.395 -0.530 0.011 0.014 0.007
N4 -1.408 0.888 0.827 -0.011 -0.014 0.006
C5 -0.182 1.350 1.298 0.005 0.012 0.014
C6 0.919 1.591 0.577 0.075 0.089 -0.049
C7 2.172 2.160 1.169 0.445 1.908 -1.024
C8 3.361 1.218 1.008 0.046 0.126 -0.023
C9 -0.700 -0.832 -0.808 0.007 -0.010 -0.027
C10 -0.307 -1.807 0.064 0.008 -0.028 0.041
C11 0.457 -2.836 -0.554 -0.013 0.032 -0.029
C12 0.633 -2.619 -1.891 0.006 -0.011 0.029
S13 -0.126 -1.169 -2.394 -0.007 0.005 -0.006
H14 -2.996 -1.859 -1.278 0.006 -0.012 0.000
H15 -4.640 -1.011 -1.326 0.006 0.005 0.006
H16 -3.602 1.091 -0.689 0.013 -0.017 0.002
H17 -1.180 1.200 -1.183 0.000 -0.003 -0.008
H18 -1.945 0.364 1.498 0.003 0.001 0.000
H19 -0.188 1.569 2.359 -0.002 0.009 0.009
H20 0.945 1.347 -0.479 0.003 -0.005 0.011
H21 2.432 3.210 0.645 -0.540 -2.192 1.117
H22 2.007 2.375 2.227 0.019 0.086 -0.039
H23 3.539 0.997 -0.044 -0.001 -0.007 -0.012
H24 4.273 1.653 1.419 -0.023 -0.008 -0.014
H25 3.172 0.273 1.517 -0.029 -0.005 0.011
H26 -0.537 -1.777 1.119 0.001 0.002 -0.014
H27 0.861 -3.688 -0.032 0.001 -0.006 0.003
H28 1.169 -3.227 -2.600 0.000 0.002 -0.005